**House of single atoms of Al, Al16, computed**

Start (Å):
Al -3.89 -0.05 0.04
Al -2.05 0.03 -0.02
Al -0.33 0.06 0.00
Al 1.53 0.08 -0.02
Al 3.30 -0.00 -0.14
Al 3.82 1.32 0.10
Al 3.81 3.02 0.16
Al 3.85 4.86 -0.07
Al 2.68 6.31 -0.04
Al 1.46 7.54 -0.02
Al 0.08 8.80 -0.08
Al -1.11 7.96 -0.07
Al -2.37 6.54 -0.11
Al -3.67 5.38 0.06
Al -3.86 3.63 -0.07
Al -3.81 1.87 0.02

Relaxed: Al16
Energy released: 1997 kcal/mol, ±2%

Relaxed positions (Å):
Al -4.41 1.67 1.17
Al -1.54 1.99 1.38
Al 0.93 2.04 1.42
Al 2.11 1.64 -1.05
Al 4.53 2.53 -1.61
Al 3.36 2.84 1.01
Al 2.11 4.13 -1.89
Al 4.17 4.91 -0.39
Al 1.49 4.66 0.77
Al -0.23 3.05 -0.87
Al 0.27 5.84 -1.20
Al -1.18 4.81 0.99
Al -2.05 5.07 -1.63
Al -3.85 5.45 0.20
Al -3.36 3.85 2.11
Al -2.90 2.86 -0.66